Calculated positions (Å) and forces (kJ/mol/Å, ±0.9), a distorted molecule. Atoms in the order of the SMILES, hydrogens last

# N[C@@](O)(CCC(=O)O)c1ccc(Cl)cc1

Energy above the relaxed shape: 101.7 kJ/mol

atom x y z Fx Fy Fz
N1 1.885 -1.546 -0.880 0.6 -0.3 6.3
C2 1.145 -0.331 -0.632 2.3 1.2 -3.7
O3 1.918 0.851 -0.855 0.6 -0.5 1.2
C4 0.010 -0.261 -1.652 -2.2 1.0 0.2
C5 -0.824 1.000 -1.537 -0.1 1.0 3.1
C6 -1.886 1.068 -2.594 -0.5 2.3 0.8
O7 -2.106 0.236 -3.434 -0.3 -1.0 -1.0
O8 -2.602 2.210 -2.502 -1.5 -1.3 -1.8
C9 0.614 -0.367 0.794 -2.8 -7.9 3.2
C10 0.137 -1.563 1.332 -1.9 -4.1 1.9
C11 -0.378 -1.608 2.621 5.0 1.3 -11.6
C12 -0.420 -0.443 3.375 -8.3 25.5 34.6
Cl13 -1.054 -0.493 4.985 -0.3 -3.3 -1.4
C14 0.037 0.759 2.859 -12.5 339.2 213.2
C15 0.551 0.791 1.566 0.4 30.8 16.5
H16 2.623 -1.669 -0.198 -1.6 -0.1 -1.7
H17 2.300 -1.513 -1.801 0.2 0.7 -2.7
H18 2.672 0.825 -0.259 -0.8 0.7 -0.7
H19 -0.615 -1.143 -1.530 0.7 0.8 0.2
H20 0.451 -0.314 -2.649 1.2 -0.7 0.7
H21 -1.321 1.067 -0.566 1.3 -0.2 -2.6
H22 -0.203 1.893 -1.624 -0.5 -1.1 -0.3
H23 -3.258 2.173 -3.210 1.5 0.1 1.9
H24 0.177 -2.465 0.737 0.3 2.4 1.0
H25 -0.742 -2.535 3.041 -0.1 2.7 0.9
H26 -0.024 1.925 3.639 19.2 -388.9 -256.4
H27 0.900 1.726 1.154 0.5 -0.5 -1.7

Bond to hydrogen, length, relaxed length, force on H away from its neighbour:
N1–H16 1.012 1.012 -2.3
N1–H17 1.011 1.011 2.6
O3–H18 0.961 0.961 -1.1
C4–H19 1.088 1.088 -1.0
C4–H20 1.091 1.091 -0.1
C5–H21 1.093 1.093 -2.9
C5–H22 1.091 1.091 -1.2
O8–H23 0.966 0.966 -2.4
C10–H24 1.081 1.081 -2.5
C11–H25 1.081 1.081 -1.9
C14–H26 1.404 1.081 -466.2
C15–H27 1.080 1.080 0.4